**Computed effects of one substituent (gas phase, 298.15 K, ±2 kJ/mol)**

Bond dissociation enthalpy

substituent: molecule | product | bond dissociation enthalpy (kJ/mol)
H: CSCCc1ccccc1 | [CH2]CSC + [c]1ccccc1 | 427
methyl: CSCCc1cccc(C)c1 | [CH2]CSC + Cc1c[c]ccc1 | 427
hydroxymethyl: CSCCc1cccc(CO)c1 | [CH2]CSC + OCc1c[c]ccc1 | 428
ethyl: CCc1cccc(CCSC)c1 | CCc1c[c]ccc1 + [CH2]CSC | 428
amino: CSCCc1cccc(N)c1 | [CH2]CSC + Nc1c[c]ccc1 | 428
dimethylamino: CSCCc1cccc(N(C)C)c1 | [CH2]CSC + CN(C)c1c[c]ccc1 | 428
methoxy: COc1cccc(CCSC)c1 | COc1c[c]ccc1 + [CH2]CSC | 428
vinyl: C=Cc1cccc(CCSC)c1 | C=Cc1c[c]ccc1 + [CH2]CSC | 429
fluoro: CSCCc1cccc(F)c1 | [CH2]CSC + Fc1c[c]ccc1 | 429
aminomethyl: CSCCc1cccc(CN)c1 | [CH2]CSC + NCc1c[c]ccc1 | 429
hydroxy: CSCCc1cccc(O)c1 | [CH2]CSC + Oc1c[c]ccc1 | 429
mercapto: CSCCc1cccc(S)c1 | [CH2]CSC + Sc1c[c]ccc1 | 429
isopropyl: CSCCc1cccc(C(C)C)c1 | [CH2]CSC + CC(C)c1c[c]ccc1 | 429
bromo: CSCCc1cccc(Br)c1 | [CH2]CSC + Brc1c[c]ccc1 | 429
chloro: CSCCc1cccc(Cl)c1 | [CH2]CSC + Clc1c[c]ccc1 | 429
cyclopropyl: CSCCc1cccc(C2CC2)c1 | [CH2]CSC + [c]1cccc(C2CC2)c1 | 429
ethynyl: C#Cc1cccc(CCSC)c1 | C#Cc1c[c]ccc1 + [CH2]CSC | 429
methylthio: CSCCc1cccc(SC)c1 | [CH2]CSC + CSc1c[c]ccc1 | 429
tert-butyl: CSCCc1cccc(C(C)(C)C)c1 | [CH2]CSC + CC(C)(C)c1c[c]ccc1 | 429
acetyl: CSCCc1cccc(C(C)=O)c1 | [CH2]CSC + CC(=O)c1c[c]ccc1 | 430
formyl: CSCCc1cccc(C=O)c1 | [CH2]CSC + O=Cc1c[c]ccc1 | 430
acetamido: CSCCc1cccc(NC(C)=O)c1 | [CH2]CSC + CC(=O)Nc1c[c]ccc1 | 430
methoxycarbonyl: COC(=O)c1cccc(CCSC)c1 | COC(=O)c1c[c]ccc1 + [CH2]CSC | 430
phenyl: CSCCc1cccc(-c2ccccc2)c1 | [CH2]CSC + [c]1cccc(-c2ccccc2)c1 | 430
carboxy: CSCCc1cccc(C(=O)O)c1 | [CH2]CSC + O=C(O)c1c[c]ccc1 | 430
trifluoromethyl: CSCCc1cccc(C(F)(F)F)c1 | [CH2]CSC + FC(F)(F)c1c[c]ccc1 | 431
carbamoyl: CSCCc1cccc(C(N)=O)c1 | [CH2]CSC + NC(=O)c1c[c]ccc1 | 432
cyano: CSCCc1cccc(C#N)c1 | [CH2]CSC + N#Cc1c[c]ccc1 | 432
nitro: CSCCc1cccc([N+](=O)[O-])c1 | [CH2]CSC + O=[N+]([O-])c1c[c]ccc1 | 432
methylsulfonyl: CSCCc1cccc(S(C)(=O)=O)c1 | [CH2]CSC + CS(=O)(=O)c1c[c]ccc1 | 432
acetoxy: CSCCc1cccc(OC(C)=O)c1 | [CH2]CSC + CC(=O)Oc1c[c]ccc1 | 433
benzyl: CSCCc1cccc(Cc2ccccc2)c1 | [CH2]CSC + [c]1cccc(Cc2ccccc2)c1 | 433

isopropyl: CC(C)c1ccc(N(C)C)o1 | CC(C)c1[c]cc(N(C)C)o1 + [H] | 499
ethyl: CCc1ccc(N(C)C)o1 | CCc1[c]cc(N(C)C)o1 + [H] | 499
benzyl: CN(C)c1ccc(Cc2ccccc2)o1 | CN(C)c1c[c]c(Cc2ccccc2)o1 + [H] | 499
H: CN(C)c1ccco1 | CN(C)c1c[c]co1 + [H] | 499
cyclopropyl: CN(C)c1ccc(C2CC2)o1 | CN(C)c1c[c]c(C2CC2)o1 + [H] | 500
acetyl: CC(=O)c1ccc(N(C)C)o1 | CC(=O)c1[c]cc(N(C)C)o1 + [H] | 500
mercapto: CN(C)c1ccc(S)o1 | CN(C)c1c[c]c(S)o1 + [H] | 500
difluoromethyl: CN(C)c1ccc(C(F)F)o1 | CN(C)c1c[c]c(C(F)F)o1 + [H] | 501
diazomethyl: CN(C)c1ccc(C=[N+]=[N-])o1 | CN(C)c1c[c]c(C=[N+]=[N-])o1 + [H] | 501
acetamido: CC(=O)Nc1ccc(N(C)C)o1 | CC(=O)Nc1[c]cc(N(C)C)o1 + [H] | 502
methoxycarbonyl: COC(=O)c1ccc(N(C)C)o1 | COC(=O)c1[c]cc(N(C)C)o1 + [H] | 502
bromo: CN(C)c1ccc(Br)o1 | CN(C)c1c[c]c(Br)o1 + [H] | 504
methylsulfonyloxy: CN(C)c1ccc(OS(C)(=O)=O)o1 | CN(C)c1c[c]c(OS(C)(=O)=O)o1 + [H] | 508
sulfooxy: CN(C)c1ccc(OS(=O)(=O)O)o1 | CN(C)c1c[c]c(OS(=O)(=O)O)o1 + [H] | 509
dimethoxyphosphoryloxy: COP(=O)(OC)Oc1ccc(N(C)C)o1 | COP(=O)(OC)Oc1[c]cc(N(C)C)o1 + [H] | 509

Proton affinity

substituent: molecule | product | proton affinity (kJ/mol)
nitro: NCc1nccc([N+](=O)[O-])n1 | NCc1nccc([N+](=O)[O-])[nH+]1 | 892
cyano: N#Cc1ccnc(CN)n1 | N#Cc1ccnc(CN)[nH+]1 | 897
fluoro: NCc1nccc(F)n1 | NCc1nccc(F)[nH+]1 | 905
trifluoromethyl: NCc1nccc(C(F)(F)F)n1 | NCc1nccc(C(F)(F)F)[nH+]1 | 908
methylsulfonyl: CS(=O)(=O)c1ccnc(CN)n1 | CS(=O)(=O)c1ccnc(CN)[nH+]1 | 916
chloro: NCc1nccc(Cl)n1 | NCc1nccc(Cl)[nH+]1 | 923
bromo: NCc1nccc(Br)n1 | NCc1nccc(Br)[nH+]1 | 926
formyl: NCc1nccc(C=O)n1 | NCc1nccc(C=O)[nH+]1 | 928
hydroxy: NCc1nccc(O)n1 | NCc1nccc(O)[nH+]1 | 929
carboxy: NCc1nccc(C(=O)O)n1 | NCc1nccc(C(=O)O)[nH+]1 | 931
carbamoyl: NCc1nccc(C(N)=O)n1 | NCc1nccc(C(N)=O)[nH+]1 | 932
mercapto: NCc1nccc(S)n1 | NCc1nccc(S)[nH+]1 | 940
acetyl: CC(=O)c1ccnc(CN)n1 | CC(=O)c1ccnc(CN)[nH+]1 | 943
methoxy: COc1ccnc(CN)n1 | COc1ccnc(CN)[nH+]1 | 948
ethynyl: C#Cc1ccnc(CN)n1 | C#Cc1ccnc(CN)[nH+]1 | 950
acetoxy: CC(=O)Oc1ccnc(CN)n1 | CC(=O)Oc1ccnc(CN)[nH+]1 | 954
methylthio: CSc1ccnc(CN)n1 | CSc1ccnc(CN)[nH+]1 | 955
methoxycarbonyl: COC(=O)c1ccnc(CN)n1 | COC(=O)c1ccnc(CN)[nH+]1 | 956
vinyl: C=Cc1ccnc(CN)n1 | C=Cc1ccnc(CN)[nH+]1 | 960
hydroxymethyl: NCc1nccc(CO)n1 | NCc1nccc(CO)[nH+]1 | 962
amino: NCc1nccc(N)n1 | NCc1nccc(N)[nH+]1 | 965
acetamido: CC(=O)Nc1ccnc(CN)n1 | CC(=O)Nc1ccnc(CN)[nH+]1 | 966
ethyl: CCc1ccnc(CN)n1 | CCc1ccnc(CN)[nH+]1 | 966
cyclopropyl: NCc1nccc(C2CC2)n1 | NCc1nccc(C2CC2)[nH+]1 | 967
isopropyl: CC(C)c1ccnc(CN)n1 | CC(C)c1ccnc(CN)[nH+]1 | 970
phenyl: NCc1nccc(-c2ccccc2)n1 | NCc1nccc(-c2ccccc2)[nH+]1 | 973
tert-butyl: CC(C)(C)c1ccnc(CN)n1 | CC(C)(C)c1ccnc(CN)[nH+]1 | 975
benzyl: NCc1nccc(Cc2ccccc2)n1 | NCc1nccc(Cc2ccccc2)[nH+]1 | 980
aminomethyl: NCc1ccnc(CN)n1 | NCc1ccnc(CN)[nH+]1 | 983
dimethylamino: CN(C)c1ccnc(CN)n1 | CN(C)c1ccnc(CN)[nH+]1 | 990